Vibrations, computed (gas phase, harmonic):

**CSCOC(=O)/C=C/Cl, C5H7ClO2S**

Harmonic vibrations (cm^-1): 33, 47, 80, 104, 154, 164, 210, 238, 259, 298, 359, 465, 700, 718, 737, 830, 863, 879, 900, 970, 973, 980, 1015, 1031, 1180, 1260, 1279, 1316, 1353, 1372, 1474, 1483, 1494, 1665, 1776, 3051, 3073, 3138, 3143, 3156, 3223, 3226
Zero-point energy: 303 kJ/mol
Entropy at 298.15 K (vibrations below 60 cm^-1 counted as 60): 437.6 J/(mol K)
Rotational constants (GHz): 3.415, 0.368, 0.345

**CSCOC(=O)/C=C\c1ccc(N)cc1, C11H13NO2S**

Harmonic vibrations (cm^-1): 15, 19, 34, 71, 78, 124, 129, 177, 189, 235, 265, 274, 322, 357, 385, 404, 423, 442, 501, 512, 575, 601, 662, 694, 714, 727, 759, 776, 780, 824, 836, 851, 860, 903, 958, 961, 980, 1005, 1007, 1016, 1033, 1050, 1091, 1151, 1176, 1203, 1216, 1286, 1302, 1322, 1350, 1363, 1370, 1373, 1453, 1464, 1474, 1486, 1487, 1557, 1617, 1648, 1662, 1677, 1763, 3056, 3092, 3132, 3152, 3155, 3163, 3168, 3173, 3186, 3198, 3252, 3576, 3683
Zero-point energy: 586 kJ/mol
Entropy at 298.15 K (vibrations below 60 cm^-1 counted as 60): 521.6 J/(mol K)
Rotational constants (GHz): 1.341, 0.203, 0.185

**C[Si](C)(C)/C=C\C(=O)OCC#N, C8H13NO2Si**

Harmonic vibrations (cm^-1): 23, 41, 68, 96, 104, 135, 137, 157, 169, 180, 210, 214, 222, 246, 272, 329, 366, 375, 496, 585, 616, 641, 669, 685, 703, 711, 727, 783, 784, 837, 870, 873, 876, 913, 935, 1023, 1046, 1069, 1192, 1219, 1284, 1287, 1295, 1314, 1394, 1415, 1455, 1462, 1465, 1466, 1475, 1477, 1483, 1642, 1788, 2303, 3025, 3032, 3032, 3096, 3106, 3107, 3108, 3110, 3111, 3142, 3143, 3160, 3183
Zero-point energy: 514 kJ/mol
Entropy at 298.15 K (vibrations below 60 cm^-1 counted as 60): 520.4 J/(mol K)
Rotational constants (GHz): 1.647, 0.396, 0.371

**C[Si](C)(C)/C=C\C(=O)OCC1CCC1, C11H20O2Si**

Harmonic vibrations (cm^-1): 15, 37, 59, 68, 90, 97, 132, 136, 154, 157, 170, 179, 204, 220, 221, 224, 267, 316, 334, 373, 508, 567, 589, 626, 629, 674, 685, 700, 710, 747, 768, 777, 784, 810, 840, 872, 872, 880, 898, 908, 941, 956, 971, 977, 1009, 1021, 1124, 1128, 1160, 1190, 1208, 1252, 1254, 1257, 1263, 1273, 1278, 1282, 1284, 1292, 1318, 1390, 1394, 1424, 1455, 1463, 1466, 1466, 1475, 1484, 1484, 1492, 1507, 1521, 1644, 1768, 3023, 3030, 3030, 3049, 3062, 3067, 3068, 3073, 3101, 3104, 3104, 3106, 3107, 3109, 3118, 3127, 3139, 3142, 3144, 3175
Zero-point energy: 760 kJ/mol
Entropy at 298.15 K (vibrations below 60 cm^-1 counted as 60): 566.5 J/(mol K)
Rotational constants (GHz): 1.731, 0.219, 0.215

**C[Si](C)(C)/C=C/C(=O)OC[C@@H]1CO1, C9H16O3Si**

Harmonic vibrations (cm^-1): 20, 32, 62, 65, 86, 98, 142, 151, 167, 174, 177, 184, 193, 218, 256, 285, 295, 319, 375, 448, 543, 623, 670, 679, 703, 707, 712, 738, 775, 790, 802, 862, 864, 874, 878, 889, 932, 948, 1007, 1029, 1052, 1106, 1163, 1167, 1189, 1198, 1256, 1284, 1289, 1290, 1297, 1322, 1339, 1381, 1458, 1460, 1461, 1465, 1470, 1471, 1477, 1479, 1536, 1657, 1778, 3029, 3029, 3029, 3078, 3111, 3111, 3113, 3113, 3115, 3116, 3117, 3118, 3146, 3172, 3182, 3209
Zero-point energy: 620 kJ/mol
Entropy at 298.15 K (vibrations below 60 cm^-1 counted as 60): 549.9 J/(mol K)
Rotational constants (GHz): 1.757, 0.227, 0.223

**C[Si](C)(C)/C=C/C(=O)OCC=O, C8H14O3Si**

Harmonic vibrations (cm^-1): 25, 34, 50, 80, 82, 146, 151, 163, 167, 174, 177, 188, 193, 217, 280, 298, 316, 369, 412, 559, 625, 670, 679, 693, 704, 709, 734, 757, 775, 802, 862, 868, 877, 888, 942, 1028, 1062, 1070, 1113, 1196, 1256, 1290, 1290, 1291, 1298, 1335, 1364, 1415, 1458, 1460, 1461, 1464, 1470, 1471, 1478, 1654, 1780, 1794, 2950, 3029, 3029, 3030, 3085, 3112, 3112, 3114, 3115, 3116, 3117, 3117, 3149, 3182
Zero-point energy: 541 kJ/mol
Entropy at 298.15 K (vibrations below 60 cm^-1 counted as 60): 533.3 J/(mol K)
Rotational constants (GHz): 2.064, 0.269, 0.264